Computed enthalpies of homolysis (isolated molecules, 298.15 K, some bonds left out, ±2 kJ/mol)

COCNC(=O)C(N)Br:

bond: radicals formed, enthalpy of homolysis (kJ/mol)
C-O: methyl radical ([CH3]) + NC(Br)C(=O)NC[O], 358
C-O: methoxy radical (C[O]) + [CH2]NC(=O)C(N)Br, 349
C-N: [CH2]OC + [NH]C(=O)C(N)Br, 409
C-N: COC[NH] + NC(Br)[C]=O, 423
C-C: COCN[C]=O + N[CH]Br, 356
C-N: COCNC(=O)[CH]Br + amino radical ([NH2]), 359
C-Br: COCNC(=O)[CH]N + bromine atom ([Br]), 263
C-H: [CH2]OCNC(=O)C(N)Br + hydrogen atom ([H]), 409
C-H: CO[CH]NC(=O)C(N)Br + hydrogen atom ([H]), 398
N-H: COC[N]C(=O)C(N)Br + hydrogen atom ([H]), 462
C-H: COCNC(=O)[C](N)Br + hydrogen atom ([H]), 362
N-H: COCNC(=O)C([NH])Br + hydrogen atom ([H]), 435

COC(=O)COC(=O)CS(C)(=O)=O:

C-O: methyl radical ([CH3]) + CS(=O)(=O)CC(=O)OCC([O])=O, 379
C-O: methoxy radical (C[O]) + CS(=O)(=O)CC(=O)OC[C]=O, 422
C-C: CO[C]=O + [CH2]OC(=O)CS(C)(=O)=O, 384
C-O: [CH2]C(=O)OC + CS(=O)(=O)CC([O])=O, 361
C-O: COC(=O)C[O] + CS(=O)(=O)C[C]=O, 434
C-C: COC(=O)CO[C]=O + [CH2]S(C)(=O)=O, 400
C-S: [CH2]C(=O)OCC(=O)OC + C[S](=O)=O, 276
C-S: COC(=O)COC(=O)C[S](=O)=O + methyl radical ([CH3]), 310
C-H: [CH2]OC(=O)COC(=O)CS(C)(=O)=O + hydrogen atom ([H]), 419
C-H: COC(=O)[CH]OC(=O)CS(C)(=O)=O + hydrogen atom ([H]), 398
C-H: COC(=O)COC(=O)[CH]S(C)(=O)=O + hydrogen atom ([H]), 418
C-H: [CH2]S(=O)(=O)CC(=O)OCC(=O)OC + hydrogen atom ([H]), 438

COC(O)C(=O)OCNC(C)=O:

C-O: methyl radical ([CH3]) + CC(=O)NCOC(=O)C([O])O, 358
C-O: methoxy radical (C[O]) + CC(=O)NCOC(=O)[CH]O, 316
C-O: CO[CH]C(=O)OCNC(C)=O + hydroxyl radical ([OH]), 376
C-C: CO[CH]O + CC(=O)NCO[C]=O, 373
C-O: COC(O)[C]=O + CC(=O)NC[O], 430
C-N: [CH2]OC(=O)C(O)OC + CC([NH])=O, 416
C-N: COC(O)C(=O)OC[NH] + acetyl radical (C[C]=O), 412
C-C: COC(O)C(=O)OCN[C]=O + methyl radical ([CH3]), 375
C-H: [CH2]OC(O)C(=O)OCNC(C)=O + hydrogen atom ([H]), 417
C-H: CO[C](O)C(=O)OCNC(C)=O + hydrogen atom ([H]), 354
O-H: COC([O])C(=O)OCNC(C)=O + hydrogen atom ([H]), 456
C-H: COC(O)C(=O)O[CH]NC(C)=O + hydrogen atom ([H]), 414
N-H: COC(O)C(=O)OC[N]C(C)=O + hydrogen atom ([H]), 468
C-H: [CH2]C(=O)NCOC(=O)C(O)OC + hydrogen atom ([H]), 412

N#CCOCOCC(N)=O:

C-C: [C]#N + [CH2]OCOCC(N)=O, 481
C-O: [CH2]C#N + NC(=O)COC[O], 312
C-O: N#CC[O] + [CH2]OCC(N)=O, 382
C-O: [CH2]OCC#N + NC(=O)C[O], 374
C-O: N#CCOC[O] + [CH2]C(N)=O, 343
C-C: [CH2]OCOCC#N + N[C]=O, 356
C-N: N#CCOCOC[C]=O + amino radical ([NH2]), 424
C-H: N#C[CH]OCOCC(N)=O + hydrogen atom ([H]), 367
C-H: N#CCO[CH]OCC(N)=O + hydrogen atom ([H]), 414
C-H: N#CCOCO[CH]C(N)=O + hydrogen atom ([H]), 379
N-H: N#CCOCOCC([NH])=O + hydrogen atom ([H]), 480

ClC1C=COC1:

C-Cl: chlorine atom ([Cl]) + [CH]1C=COC1, 286
C-H: Cl[C]1C=COC1 + hydrogen atom ([H]), 356
C-H: ClC1[C]=COC1 + hydrogen atom ([H]), 502
C-H: ClC1C=[C]OC1 + hydrogen atom ([H]), 488
C-H: ClC1[CH]OC=C1 + hydrogen atom ([H]), 385

CC(=O)CCN=[N+]=[N-]:

C-C: methyl radical ([CH3]) + [N-]=[N+]=NCC[C]=O, 359
C-C: acetyl radical (C[C]=O) + [CH2]CN=[N+]=[N-], 355
C-C: [CH2]C(C)=O + [CH2]N=[N+]=[N-], 319
C-N: [CH2]CC(C)=O + [N]=[N+]=[N-], 303
C-H: [CH2]C(=O)CCN=[N+]=[N-] + hydrogen atom ([H]), 405
C-H: CC(=O)[CH]CN=[N+]=[N-] + hydrogen atom ([H]), 393
C-H: CC(=O)C[CH]N=[N+]=[N-] + hydrogen atom ([H]), 383

C#CN(N)c1cc(N(C)c2nnc[nH]2)c(CN)nn1:

C-N: [C]#C + CN(c1nnc[nH]1)c1cc([N]N)nnc1CN, 402
N-N: C#C[N]c1cc(N(C)c2nnc[nH]2)c(CN)nn1 + amino radical ([NH2]), 211
C-N: C#C[N]N + CN(c1nnc[nH]1)c1c[c]nnc1CN, 321
C-N: C#CN(N)c1c[c]c(CN)nn1 + C[N]c1nnc[nH]1, 377
C-N: C#CN(N)c1cc([N]c2nnc[nH]2)c(CN)nn1 + methyl radical ([CH3]), 295
C-N: C#CN(N)c1cc([N]C)c(CN)nn1 + [c]1nnc[nH]1, 426
C-C: C#CN(N)c1cc(N(C)c2nnc[nH]2)[c]nn1 + [CH2]N, 391
C-N: C#CN(N)c1cc(N(C)c2nnc[nH]2)c([CH2])nn1 + amino radical ([NH2]), 334
N-H: C#CN([NH])c1cc(N(C)c2nnc[nH]2)c(CN)nn1 + hydrogen atom ([H]), 353
C-H: C#CN(N)c1[c]c(N(C)c2nnc[nH]2)c(CN)nn1 + hydrogen atom ([H]), 475
C-H: C#CN(N)c1cc(N([CH2])c2nnc[nH]2)c(CN)nn1 + hydrogen atom ([H]), 398
C-H: C#CN(N)c1cc(N(C)c2nn[c][nH]2)c(CN)nn1 + hydrogen atom ([H]), 493
N-H: C#CN(N)c1cc(N(C)C2=NN=C[N]2)c(CN)nn1 + hydrogen atom ([H]), 379
C-H: C#CN(N)c1cc(N(C)c2nnc[nH]2)c([CH]N)nn1 + hydrogen atom ([H]), 349
N-H: C#CN(N)c1cc(N(C)c2nnc[nH]2)c(C[NH])nn1 + hydrogen atom ([H]), 432

CC(=S)c1ccncc1:

C-C: methyl radical ([CH3]) + S=[C]c1ccncc1, 346
C-C: C[C]=S + [c]1ccncc1, 407
C-H: [CH2]C(=S)c1ccncc1 + hydrogen atom ([H]), 352
C-H: CC(=S)c1[c]cncc1 + hydrogen atom ([H]), 477
C-H: CC(=S)c1c[c]ncc1 + hydrogen atom ([H]), 450